# Calculated geometry (isolated molecules, Å, at the energy minimum)

## COC(=O)[C@@H]1N[C@@H]1[C@@H]1CO1, C6H9NO3

19
COC(=O)[C@@H]1N[C@@H]1[C@@H]1CO1
N -1.41 -0.40 -1.88
C -1.00 -0.22 1.81
H 3.75 0.62 0.15
H -1.56 0.60 -1.71
C -0.12 -0.74 -1.29
H -1.71 -2.13 -0.66
C 2.76 1.06 0.07
O 1.94 0.02 -0.49
C 0.67 0.38 -0.73
H 0.02 -0.57 1.76
C -1.40 -1.09 -0.60
O 0.23 1.49 -0.51
H -2.70 0.28 0.51
O -1.98 -1.26 1.78
C -1.86 -0.40 0.64
H 0.45 -1.51 -1.78
H 2.38 1.35 1.04
H -1.20 0.59 2.50
H 2.77 1.92 -0.59

Rotational constants (GHz): 2.144, 1.014, 0.815

## COC(=O)[C@@H]1N[C@@H]1[C@H]1CO1, C6H9NO3

19
COC(=O)[C@@H]1N[C@@H]1[C@H]1CO1
H -0.13 0.31 -1.64
C 1.81 -0.10 -2.57
C -2.60 -1.12 1.76
H -3.24 -0.25 1.94
O -1.22 -0.74 1.84
C 0.59 0.53 1.11
H 0.28 2.14 -0.05
H 1.44 0.02 -3.58
O -1.61 0.74 0.19
O 1.30 -1.24 -1.87
C 1.44 0.48 -0.12
C 0.90 0.07 -1.44
H -2.82 -1.53 0.78
C -0.85 0.21 0.98
H -2.74 -1.86 2.53
H 2.87 0.09 -2.43
H 2.48 0.20 0.03
H 1.04 0.28 2.05
N 1.07 1.76 0.47

Rotational constants (GHz): 2.461, 0.829, 0.724

## COC(=O)[C@@H]1N[C@H]1[C@@H]1CO1, C6H9NO3

19
COC(=O)[C@@H]1N[C@H]1[C@@H]1CO1
H -0.78 -3.15 -1.86
N 1.16 0.27 1.36
O 0.65 -1.65 -1.68
O -1.36 2.66 -0.07
H 0.47 -3.03 -3.14
C -0.23 2.22 0.67
H 0.70 2.74 0.46
C -1.31 2.94 1.33
H -1.18 3.98 1.59
H 0.87 -3.71 -1.53
C 0.86 0.00 -0.04
O 0.06 -2.19 0.42
H 1.46 0.53 -0.77
H -1.00 0.21 1.09
C 0.48 -1.39 -0.38
C -0.10 0.74 0.81
H 0.99 -0.58 1.88
C 0.28 -2.98 -2.07
H -2.03 2.39 1.93

Rotational constants (GHz): 3.181, 0.652, 0.600